Vibrations of O=S(=O)(O)OC1CCCCC1, C6H12O4S (computed, gas phase, harmonic):

Frequencies (harmonic, cm-1): 41, 60, 92, 188, 227, 264, 289, 327, 337, 413, 439, 453, 468, 498, 564, 592, 599, 802, 812, 840, 862, 906, 911, 914, 945, 997, 1036, 1056, 1072, 1096, 1131, 1179, 1186, 1223, 1239, 1281, 1291, 1300, 1341, 1363, 1373, 1388, 1389, 1398, 1420, 1473, 1490, 1494, 1497, 1502, 1516, 3023, 3027, 3032, 3041, 3042, 3067, 3085, 3088, 3091, 3099, 3114, 3793
Zero-point energy: 502.9 kJ/mol
Entropy at 298.15 K (vibrations below 60 cm^-1 counted as 60): 426.4 J/(mol K)
Rotational constants (GHz): 2.324, 0.548, 0.503